Enthalpies of homolysis (calculated, gas phase, 298.15 K, some bonds left out, from a machine-learned potential, ±2 kJ/mol)

CSC1CC(C(F)(F)F)OC1=O:

{"bond": "C-S", "radicals_formed": "C[S] + O=C1[CH]CC(C(F)(F)F)O1", "enthalpy_of_homolysis_kj_per_mol": 282.1}
{"bond": "C-S", "radicals_formed": "methyl radical, [CH3] + O=C1OC(C(F)(F)F)CC1[S]", "enthalpy_of_homolysis_kj_per_mol": 322.2}
{"bond": "C-H", "radicals_formed": "CS[C]1CC(C(F)(F)F)OC1=O + hydrogen atom, [H]", "enthalpy_of_homolysis_kj_per_mol": 353.0}
{"bond": "C-H", "radicals_formed": "[CH2]SC1CC(C(F)(F)F)OC1=O + hydrogen atom, [H]", "enthalpy_of_homolysis_kj_per_mol": 399.7}
{"bond": "C-C", "radicals_formed": "CSC1C[CH]OC1=O + F[C](F)F", "enthalpy_of_homolysis_kj_per_mol": 400.3}
{"bond": "C-H", "radicals_formed": "CSC1C[C](C(F)(F)F)OC1=O + hydrogen atom, [H]", "enthalpy_of_homolysis_kj_per_mol": 412.6}
{"bond": "C-H", "radicals_formed": "CSC1[CH]C(C(F)(F)F)OC1=O + hydrogen atom, [H]", "enthalpy_of_homolysis_kj_per_mol": 416.6}
{"bond": "C-F", "radicals_formed": "CSC1CC([C](F)F)OC1=O + fluorine atom, [F]", "enthalpy_of_homolysis_kj_per_mol": 530.2}

CCC(Cl)C=O:

{"bond": "C-Cl", "radicals_formed": "CC[CH]C=O + chlorine atom, [Cl]", "enthalpy_of_homolysis_kj_per_mol": 309.3}
{"bond": "C-C", "radicals_formed": "ethyl radical, [CH2]C + O=C[CH]Cl", "enthalpy_of_homolysis_kj_per_mol": 331.9}
{"bond": "C-C", "radicals_formed": "CC[CH]Cl + formyl radical, [CH]=O", "enthalpy_of_homolysis_kj_per_mol": 332.8}
{"bond": "C-H", "radicals_formed": "CC[C](Cl)C=O + hydrogen atom, [H]", "enthalpy_of_homolysis_kj_per_mol": 357.4}
{"bond": "C-H", "radicals_formed": "CCC(Cl)[C]=O + hydrogen atom, [H]", "enthalpy_of_homolysis_kj_per_mol": 376.0}
{"bond": "C-C", "radicals_formed": "methyl radical, [CH3] + [CH2]C(Cl)C=O", "enthalpy_of_homolysis_kj_per_mol": 376.9}
{"bond": "C-H", "radicals_formed": "C[CH]C(Cl)C=O + hydrogen atom, [H]", "enthalpy_of_homolysis_kj_per_mol": 410.4}
{"bond": "C-H", "radicals_formed": "[CH2]CC(Cl)C=O + hydrogen atom, [H]", "enthalpy_of_homolysis_kj_per_mol": 426.2}

ClC1COC(Br)C1:

{"bond": "C-Br", "radicals_formed": "ClC1C[CH]OC1 + bromine atom, [Br]", "enthalpy_of_homolysis_kj_per_mol": 286.0}
{"bond": "C-Cl", "radicals_formed": "chlorine atom, [Cl] + BrC1C[CH]CO1", "enthalpy_of_homolysis_kj_per_mol": 341.8}
{"bond": "C-H", "radicals_formed": "ClC1[CH]OC(Br)C1 + hydrogen atom, [H]", "enthalpy_of_homolysis_kj_per_mol": 396.9}
{"bond": "C-H", "radicals_formed": "Cl[C]1COC(Br)C1 + hydrogen atom, [H]", "enthalpy_of_homolysis_kj_per_mol": 403.6}
{"bond": "C-H", "radicals_formed": "ClC1[CH]C(Br)OC1 + hydrogen atom, [H]", "enthalpy_of_homolysis_kj_per_mol": 404.2}
{"bond": "C-H", "radicals_formed": "ClC1CO[C](Br)C1 + hydrogen atom, [H]", "enthalpy_of_homolysis_kj_per_mol": 405.8}

COCC(OC)(OC)c1ccc(N)cc1:

{"bond": "C-C", "radicals_formed": "[CH2]OC + CO[C](OC)c1ccc(N)cc1", "enthalpy_of_homolysis_kj_per_mol": 316.3}
{"bond": "C-O", "radicals_formed": "COC[C](OC)c1ccc(N)cc1 + methoxy radical, C[O]", "enthalpy_of_homolysis_kj_per_mol": 338.4}
{"bond": "C-O", "radicals_formed": "COCC([O])(OC)c1ccc(N)cc1 + methyl radical, [CH3]", "enthalpy_of_homolysis_kj_per_mol": 348.5}
{"bond": "C-O", "radicals_formed": "methyl radical, [CH3] + COC(C[O])(OC)c1ccc(N)cc1", "enthalpy_of_homolysis_kj_per_mol": 348.7}
{"bond": "C-O", "radicals_formed": "methoxy radical, C[O] + [CH2]C(OC)(OC)c1ccc(N)cc1", "enthalpy_of_homolysis_kj_per_mol": 356.8}
{"bond": "N-H", "radicals_formed": "COCC(OC)(OC)c1ccc([NH])cc1 + hydrogen atom, [H]", "enthalpy_of_homolysis_kj_per_mol": 377.8}
{"bond": "C-H", "radicals_formed": "CO[CH]C(OC)(OC)c1ccc(N)cc1 + hydrogen atom, [H]", "enthalpy_of_homolysis_kj_per_mol": 398.7}
{"bond": "C-H", "radicals_formed": "[CH2]OCC(OC)(OC)c1ccc(N)cc1 + hydrogen atom, [H]", "enthalpy_of_homolysis_kj_per_mol": 402.5}
{"bond": "C-H", "radicals_formed": "[CH2]OC(COC)(OC)c1ccc(N)cc1 + hydrogen atom, [H]", "enthalpy_of_homolysis_kj_per_mol": 407.8}
{"bond": "C-C", "radicals_formed": "COC[C](OC)OC + Nc1cc[c]cc1", "enthalpy_of_homolysis_kj_per_mol": 421.2}
{"bond": "C-N", "radicals_formed": "COCC(OC)(OC)c1cc[c]cc1 + amino radical, [NH2]", "enthalpy_of_homolysis_kj_per_mol": 435.7}
{"bond": "C-H", "radicals_formed": "COCC(OC)(OC)c1c[c]c(N)cc1 + hydrogen atom, [H]", "enthalpy_of_homolysis_kj_per_mol": 472.7}
{"bond": "C-H", "radicals_formed": "COCC(OC)(OC)c1[c]cc(N)cc1 + hydrogen atom, [H]", "enthalpy_of_homolysis_kj_per_mol": 473.6}

COCC(=O)ON=Cc1ccc(OC)cc1:

{"bond": "N-O", "radicals_formed": "COCC([O])=O + COc1ccc(C=[N])cc1", "enthalpy_of_homolysis_kj_per_mol": 222.5}
{"bond": "C-O", "radicals_formed": "COCC(=O)ON=Cc1ccc([O])cc1 + methyl radical, [CH3]", "enthalpy_of_homolysis_kj_per_mol": 269.8}
{"bond": "C-O", "radicals_formed": "COC[C]=O + COc1ccc(C=N[O])cc1", "enthalpy_of_homolysis_kj_per_mol": 298.5}
{"bond": "C-O", "radicals_formed": "methoxy radical, C[O] + [CH2]C(=O)ON=Cc1ccc(OC)cc1", "enthalpy_of_homolysis_kj_per_mol": 332.4}
{"bond": "C-O", "radicals_formed": "methyl radical, [CH3] + COc1ccc(C=NOC(=O)C[O])cc1", "enthalpy_of_homolysis_kj_per_mol": 357.0}
{"bond": "C-C", "radicals_formed": "[CH2]OC + COc1ccc(C=NO[C]=O)cc1", "enthalpy_of_homolysis_kj_per_mol": 357.8}
{"bond": "C-H", "radicals_formed": "CO[CH]C(=O)ON=Cc1ccc(OC)cc1 + hydrogen atom, [H]", "enthalpy_of_homolysis_kj_per_mol": 367.7}
{"bond": "C-H", "radicals_formed": "[CH2]OCC(=O)ON=Cc1ccc(OC)cc1 + hydrogen atom, [H]", "enthalpy_of_homolysis_kj_per_mol": 408.5}
{"bond": "C-H", "radicals_formed": "[CH2]Oc1ccc(C=NOC(=O)COC)cc1 + hydrogen atom, [H]", "enthalpy_of_homolysis_kj_per_mol": 411.2}
{"bond": "C-O", "radicals_formed": "COCC(=O)ON=Cc1cc[c]cc1 + methoxy radical, C[O]", "enthalpy_of_homolysis_kj_per_mol": 431.1}
{"bond": "C-H", "radicals_formed": "COCC(=O)ON=Cc1c[c]c(OC)cc1 + hydrogen atom, [H]", "enthalpy_of_homolysis_kj_per_mol": 472.6}
{"bond": "C-H", "radicals_formed": "COCC(=O)ON=Cc1[c]cc(OC)cc1 + hydrogen atom, [H]", "enthalpy_of_homolysis_kj_per_mol": 473.4}
{"bond": "C-C", "radicals_formed": "[CH]=NOC(=O)COC + COc1cc[c]cc1", "enthalpy_of_homolysis_kj_per_mol": 479.7}

CC(=O)NC1CCC(NC(C)=O)CC1:

{"bond": "C-C", "radicals_formed": "methyl radical, [CH3] + CC(=O)NC1CCC(N[C]=O)CC1", "enthalpy_of_homolysis_kj_per_mol": 369.3}
{"bond": "C-H", "radicals_formed": "CC(=O)N[C]1CCC(NC(C)=O)CC1 + hydrogen atom, [H]", "enthalpy_of_homolysis_kj_per_mol": 398.7}
{"bond": "C-N", "radicals_formed": "CC([NH])=O + CC(=O)NC1CC[CH]CC1", "enthalpy_of_homolysis_kj_per_mol": 405.4}
{"bond": "C-N", "radicals_formed": "acetyl radical, C[C]=O + CC(=O)NC1CCC([NH])CC1", "enthalpy_of_homolysis_kj_per_mol": 406.8}
{"bond": "C-H", "radicals_formed": "[CH2]C(=O)NC1CCC(NC(C)=O)CC1 + hydrogen atom, [H]", "enthalpy_of_homolysis_kj_per_mol": 411.8}
{"bond": "C-H", "radicals_formed": "CC(=O)NC1[CH]CC(NC(C)=O)CC1 + hydrogen atom, [H]", "enthalpy_of_homolysis_kj_per_mol": 418.1}
{"bond": "N-H", "radicals_formed": "CC(=O)[N]C1CCC(NC(C)=O)CC1 + hydrogen atom, [H]", "enthalpy_of_homolysis_kj_per_mol": 449.9}